Effects of one substituent, calculated (isolated molecules, 298.15 K, ±2 kJ/mol)

Bond dissociation enthalpy

| substituent | molecule | product | bond dissociation enthalpy (kJ/mol) |
| --- | --- | --- | --- |
| aminomethyl | NCc1cccc(CCC(=O)O)c1 | NCc1cc[c]c(CCC(=O)O)c1 + [H] | 470.7 |
| hydroxymethyl | O=C(O)CCc1cccc(CO)c1 | O=C(O)CCc1[c]ccc(CO)c1 + [H] | 470.9 |
| formyl | O=Cc1cccc(CCC(=O)O)c1 | O=Cc1cc[c]c(CCC(=O)O)c1 + [H] | 470.9 |
| methyl | Cc1cccc(CCC(=O)O)c1 | Cc1cc[c]c(CCC(=O)O)c1 + [H] | 471.1 |
| ethynyl | C#Cc1cccc(CCC(=O)O)c1 | C#Cc1cc[c]c(CCC(=O)O)c1 + [H] | 472.0 |
| benzyl | O=C(O)CCc1cccc(Cc2ccccc2)c1 | O=C(O)CCc1[c]ccc(Cc2ccccc2)c1 + [H] | 472.1 |
| trifluoromethyl | O=C(O)CCc1cccc(C(F)(F)F)c1 | O=C(O)CCc1[c]ccc(C(F)(F)F)c1 + [H] | 472.4 |
| methylthio | CSc1cccc(CCC(=O)O)c1 | CSc1cc[c]c(CCC(=O)O)c1 + [H] | 473.1 |

| substituent | molecule | product | bond dissociation enthalpy (kJ/mol) |
| --- | --- | --- | --- |
| H | CN(C)COC(=O)CN | CN(C)COC(=O)C[NH] + [H] | 420.2 |
| aminomethyl | CN(C)COC(=O)C(N)CN | CN(C)COC(=O)C([NH])CN + [H] | 421.1 |
| methyl | CC(N)C(=O)OCN(C)C | CC([NH])C(=O)OCN(C)C + [H] | 422.8 |
| mercapto | CN(C)COC(=O)C(N)S | CN(C)COC(=O)C([NH])S + [H] | 424.1 |
| methoxycarbonyl | COC(=O)C(N)C(=O)OCN(C)C | COC(=O)C([NH])C(=O)OCN(C)C + [H] | 429.4 |
| acetamido | CC(=O)NC(N)C(=O)OCN(C)C | CC(=O)NC([NH])C(=O)OCN(C)C + [H] | 432.4 |
| acetoxy | CC(=O)OC(N)C(=O)OCN(C)C | CC(=O)OC([NH])C(=O)OCN(C)C + [H] | 432.7 |
| carboxy | CN(C)COC(=O)C(N)C(=O)O | CN(C)COC(=O)C([NH])C(=O)O + [H] | 433.3 |

Proton affinity

| substituent | molecule | product | proton affinity (kJ/mol) |
| --- | --- | --- | --- |
| cyano | CC(=O)Oc1cc(C#N)n[nH]1 | CC(=O)Oc1cc(C#N)[nH+][nH]1 | 858.0 |
| methylsulfonyl | CC(=O)Oc1cc(S(C)(=O)=O)n[nH]1 | CC(=O)Oc1cc(S(C)(=O)=O)[nH+][nH]1 | 885.9 |
| carboxy | CC(=O)Oc1cc(C(=O)O)n[nH]1 | CC(=O)Oc1cc(C(=O)O)[nH+][nH]1 | 899.6 |
| ethynyl | C#Cc1cc(OC(C)=O)[nH]n1 | C#Cc1cc(OC(C)=O)[nH][nH+]1 | 915.0 |
| methoxycarbonyl | COC(=O)c1cc(OC(C)=O)[nH]n1 | COC(=O)c1cc(OC(C)=O)[nH][nH+]1 | 918.0 |
| H | CC(=O)Oc1ccn[nH]1 | CC(=O)Oc1cc[nH+][nH]1 | 918.3 |
| methylthio | CSc1cc(OC(C)=O)[nH]n1 | CSc1cc(OC(C)=O)[nH][nH+]1 | 929.3 |
| acetamido | CC(=O)Nc1cc(OC(C)=O)[nH]n1 | CC(=O)Nc1cc(OC(C)=O)[nH][nH+]1 | 951.4 |